Enthalpies of isomers, computed (gas phase, 298.15 K)

C11H9NS (±1 kJ/mol)

{"isomer": "N#C[C@@H]1C=C[C@H](c2cccs2)C=C1", "delta_h_relative_to_the_lowest_isomer_listed_kj_per_mol": 0.7}
{"isomer": "N#C[C@@H]1C=C[C@@H](c2cccs2)C=C1", "delta_h_relative_to_the_lowest_isomer_listed_kj_per_mol": 0.0}

C7H9NO (±0.8 kJ/mol)

{"isomer": "C#CC/C=C/NC(C)=O", "delta_h_relative_to_the_lowest_isomer_listed_kj_per_mol": 3.1}
{"isomer": "C#CC/C=C\\NC(C)=O", "delta_h_relative_to_the_lowest_isomer_listed_kj_per_mol": 0.0}

C9H18O3S (±2 kJ/mol)

{"isomer": "CS[C@]1(CCO)CC[C@H]1OCCO", "delta_h_relative_to_the_lowest_isomer_listed_kj_per_mol": 108.7}
{"isomer": "CCO[C@]1(OC)CSCO[C@H]1CC", "delta_h_relative_to_the_lowest_isomer_listed_kj_per_mol": 74.6}
{"isomer": "CO[C@]1(C)C[C@@H](O)C[C@](S)(OC)C1", "delta_h_relative_to_the_lowest_isomer_listed_kj_per_mol": 36.1}
{"isomer": "C[C@H]1C[C@H](S(C)(=O)=O)CCCCO1", "delta_h_relative_to_the_lowest_isomer_listed_kj_per_mol": 25.8}
{"isomer": "C[C@H](CS(C)(=O)=O)[C@H]1CCCCO1", "delta_h_relative_to_the_lowest_isomer_listed_kj_per_mol": 0.0}

C4H9NOS (±0.7 kJ/mol)

{"isomer": "NC/C=C\\[C@H](O)S", "delta_h_relative_to_the_lowest_isomer_listed_kj_per_mol": 9.1}
{"isomer": "NC/C=C/[C@H](O)S", "delta_h_relative_to_the_lowest_isomer_listed_kj_per_mol": 0.0}